## Bonds broken and formed (calculated, isolated molecules, 298.15 K, bond dissociation enthalpies in kJ/mol, ±3 kJ/mol)

O=CC(NC(=O)c1ccccc1)C(=O)O + F -> O=C(NC(F)C(=O)O)c1ccccc1 + C=O: ΔH 82.5 kJ/mol
  broken: C-C in O=CC(NC(=O)c1ccccc1)C(=O)O 279.5, F-H in F 570.3
  formed: C-F in O=C(NC(F)C(=O)O)c1ccccc1 398.8, C-H in C=O 368.5

O=CC(NC(=O)c1ccccc1)[N+](=O)[O-] + O -> Oc1ccccc1 + O=CNC(C=O)[N+](=O)[O-]: ΔH 64.4 kJ/mol
  broken: C-C in O=CC(NC(=O)c1ccccc1)[N+](=O)[O-] 437.7, O-H in O 496.4
  formed: C-O in Oc1ccccc1 465.9, C-H in O=CNC(C=O)[N+](=O)[O-] 403.8

O=CC(O)NC(=O)c1ccccc1 + O -> O=C(NC(O)O)c1ccccc1 + C=O: ΔH 46.2 kJ/mol
  broken: C-C in O=CC(O)NC(=O)c1ccccc1 321.3, O-H in O 496.4
  formed: C-O in O=C(NC(O)O)c1ccccc1 403.0, C-H in C=O 368.5